# Computed conformers (gas phase, atoms numbered as in the SMILES, hydrogens last, from a machine-learned potential, ±0.4 kJ/mol)

## CSc1c[nH]nc1/C=N/[C@@H]1C[C@H]2O[C@@](/C=N\O)(NN)CCC[C@@H]2N1

conformer: shape | ΔE (kJ/mol)
1: C1-S2-C3-C4 115°; N6-C7-C8-N9 -179°; C8-N9-C10-C11 -133°; O13-C14-C15-N16 30°; C15-N16-O17-H36 -8°; hydrogen bond O17-H···O13 1.76 Å | 0.00
2: C1-S2-C3-C4 117°; N6-C7-C8-N9 -173°; C8-N9-C10-C11 -35°; O13-C14-C15-N16 154°; C15-N16-O17-H36 -10° | 5.61
3: C1-S2-C3-C4 0°; N6-C7-C8-N9 180°; C8-N9-C10-C11 -118°; O13-C14-C15-N16 25°; C15-N16-O17-H36 -3°; hydrogen bond O17-H···O13 1.80 Å | 12.39
4: C1-S2-C3-C4 -116°; N6-C7-C8-N9 173°; C8-N9-C10-C11 116°; O13-C14-C15-N16 25°; C15-N16-O17-H36 -2°; hydrogen bond O17-H···O13 1.80 Å | 14.08
5: C1-S2-C3-C4 0°; N6-C7-C8-N9 -180°; C8-N9-C10-C11 -117°; O13-C14-C15-N16 78°; C15-N16-O17-H36 -177°; hydrogen bond N18-H···O17 2.19 Å | 14.55

## CSc1c[nH]nc1/C=N/[C@@H]1C[C@H]2O[C@](/C=N/O)(NN)CCC[C@@H]2N1

1: C1-S2-C3-C4 114°; N6-C7-C8-N9 -172°; C8-N9-C10-C11 -133°; O13-C14-C15-N16 159°; C15-N16-O17-H36 178° | 0.00
2: C1-S2-C3-C4 1°; N6-C7-C8-N9 180°; C8-N9-C10-C11 -129°; O13-C14-C15-N16 -115°; C15-N16-O17-H36 -180° | 2.82
3: C1-S2-C3-C4 115°; N6-C7-C8-N9 -174°; C8-N9-C10-C11 -134°; O13-C14-C15-N16 -12°; C15-N16-O17-H36 -178° | 3.68
4: C1-S2-C3-C4 118°; N6-C7-C8-N9 -168°; C8-N9-C10-C11 -114°; O13-C14-C15-N16 16°; C15-N16-O17-H36 180°; hydrogen bond N19-H···O13 2.25 Å | 20.97

## CSc1c[nH]nc1/C=N/[C@@H]1C[C@H]2O[C@](/C=N\O)(NN)CCC[C@H]2N1

1: C1-S2-C3-C4 116°; N6-C7-C8-N9 -175°; C8-N9-C10-C11 -131°; O13-C14-C15-N16 -24°; C15-N16-O17-H36 8°; hydrogen bond O17-H···O13 1.73 Å | 0.00
2: C1-S2-C3-C4 105°; N6-C7-C8-N9 -12°; C8-N9-C10-C11 -119°; O13-C14-C15-N16 -169°; C15-N16-O17-H36 179° | 0.28
3: C1-S2-C3-C4 -3°; N6-C7-C8-N9 -3°; C8-N9-C10-C11 -118°; O13-C14-C15-N16 -169°; C15-N16-O17-H36 179° | 7.08
4: C1-S2-C3-C4 0°; N6-C7-C8-N9 -180°; C8-N9-C10-C11 -123°; O13-C14-C15-N16 -21°; C15-N16-O17-H36 180° | 7.82
5: C1-S2-C3-C4 116°; N6-C7-C8-N9 -168°; C8-N9-C10-C11 -119°; O13-C14-C15-N16 154°; C15-N16-O17-H36 -178° | 12.36